Geometry (computed, isolated molecules, Å, at the energy minimum)

17
C5H8O3Si
O -1.36 -1.32 -0.21
H 0.93 -0.04 -2.20
H -0.40 -1.16 1.29
C -0.65 -1.06 -1.17
C -1.11 -1.64 -2.50
H -1.54 1.52 1.19
C 1.18 0.35 -0.16
H 0.35 3.01 1.32
O -0.55 -1.44 -3.55
O 0.39 -0.94 1.81
C 0.91 0.27 1.30
Si -0.22 1.73 1.80
H 2.00 1.01 -0.41
H -0.32 1.76 3.27
H 1.86 0.43 1.82
H -2.02 -2.26 -2.42
C 0.55 -0.23 -1.20
SMILES: O=CC(=O)/C=C\[C@H](O)[SiH3]

21
C10H7ClN2O
C 1.07 -1.50 -1.83
H 1.23 -2.50 -2.20
C 0.98 0.88 -2.25
N -2.85 1.34 -0.27
C 1.19 -0.42 -2.69
C 0.66 1.09 -0.92
H 0.50 2.10 -0.57
O 0.11 -1.97 2.58
H 0.65 -2.11 0.18
H 0.98 0.82 1.91
H -1.15 1.85 2.32
C -1.21 0.93 1.73
C 0.53 0.02 -0.03
H -2.32 -0.53 3.04
C 0.18 0.28 1.40
H 1.07 1.71 -2.94
C -2.12 1.14 0.60
C -0.32 -0.90 2.25
Cl 1.59 -0.70 -4.35
N -1.50 -0.26 2.53
C 0.74 -1.27 -0.50
SMILES: N#C[C@H]1NC(=O)[C@H]1c1ccc(Cl)cc1

46
C16H27O2P
H 1.14 4.97 0.18
C 0.93 3.92 0.40
P 2.52 3.02 0.56
H -2.48 -1.49 -1.46
C 0.63 -2.79 1.24
H 0.30 3.51 -0.38
H 1.26 -3.48 0.68
H -1.12 1.29 0.71
H -3.10 -2.82 1.34
O -1.88 1.47 0.15
C -2.32 -0.94 0.60
H -1.13 0.79 -1.95
C 0.59 -0.60 -0.15
H 1.21 -2.03 -2.42
H 3.42 1.90 2.51
H -3.55 0.50 -0.43
C 0.28 -2.33 -1.94
C 3.10 3.08 -1.18
H 0.40 3.88 1.35
H 0.74 1.32 -1.07
C 1.03 -1.36 0.96
H -0.40 -3.00 0.97
H 0.31 0.21 -2.82
H 2.22 -1.36 2.75
C -1.74 -1.59 -0.66
H 0.50 -3.15 -1.26
C 1.89 -0.78 1.89
H -1.68 -2.66 -0.46
H 0.76 -3.01 2.29
C -0.62 -0.09 -2.33
H 3.99 2.46 -1.29
H 2.34 2.74 -1.88
H -1.26 -0.55 -3.09
H -0.40 -2.71 -2.71
C 2.35 0.52 1.77
H -3.43 0.75 1.31
H -1.54 -0.89 1.37
H -3.89 -1.40 2.03
C 1.94 1.30 0.68
O 3.19 0.98 2.73
C 1.07 0.71 -0.25
C -3.46 -1.81 1.12
C -0.36 -1.13 -1.23
H 3.37 4.11 -1.43
H -4.25 -1.90 0.38
C -2.86 0.47 0.41
SMILES: Cc1cc(O)c(P(C)C)cc1C(C)(C)C[C@H](C)CO

22
C9H10N2O
H -1.82 -3.43 1.87
N 1.34 2.16 -2.79
H -0.95 -2.97 0.38
H 2.54 1.01 0.15
C -1.01 -0.15 1.09
H 0.55 1.16 1.92
C -1.16 -2.70 1.42
C -1.83 -1.35 1.44
H 3.11 2.46 -1.78
H -1.59 0.72 0.82
C 0.30 0.11 1.77
C 2.15 1.95 -1.75
C 1.84 1.15 -0.66
C -0.26 0.71 -1.72
C 0.60 0.51 -0.64
O -3.00 -1.21 1.73
C 0.16 1.54 -2.75
H -0.49 1.71 -3.60
H -1.23 0.24 -1.75
H 0.68 -0.58 2.50
H -0.20 -2.68 1.94
N 0.26 -0.37 0.40
SMILES: CC(=O)[C@H]1CN1c1ccncc1

26
C10H15N
H -3.24 4.66 -1.73
C 0.35 -1.57 0.14
H -2.05 4.79 -0.64
H -0.41 4.25 -2.36
H 0.47 2.30 -1.35
H -1.78 3.97 -3.43
C 1.70 -2.77 3.50
C -0.50 1.82 -1.38
H -2.52 2.04 -1.92
C 0.45 -0.21 -0.37
C 1.39 -2.25 0.65
H 1.69 -4.80 3.00
N -2.26 4.88 -1.63
H 1.42 0.26 -0.33
C -1.54 2.51 -1.89
H 0.31 -4.06 0.95
C 1.30 -3.65 1.17
H -1.57 -0.01 -0.91
C -1.45 3.92 -2.38
H 1.59 -1.74 3.18
C -0.60 0.47 -0.87
H -0.62 -2.04 0.09
H 2.36 -1.76 0.70
H 2.01 -4.28 0.62
C 1.59 -3.78 2.64
H 1.90 -2.95 4.54
SMILES: C=CC/C=C/C=C/C=C/CN

26
C10H15N
H -2.41 0.42 -2.70
H 2.98 3.08 2.48
H 1.49 1.74 4.61
C -3.37 -2.35 -4.01
C 0.52 -0.49 -0.02
H 1.07 -1.40 -0.23
H 2.46 -1.03 1.69
H 0.83 2.10 3.03
C 2.33 0.56 3.04
H -4.14 -3.11 -3.95
C 0.85 0.25 1.05
C -0.88 -0.88 -2.01
C -1.98 -0.55 -2.97
H -0.33 -1.80 -2.20
H 0.29 1.15 1.25
C -3.05 -1.60 -2.96
C 1.93 -0.12 1.95
N 2.66 2.99 3.44
H -1.58 -0.46 -3.98
H -2.86 -2.24 -4.96
H 3.17 0.17 3.60
H -1.09 0.77 -0.74
H -3.58 -1.74 -2.02
C 1.75 1.85 3.55
H 3.49 2.83 4.00
C -0.55 -0.14 -0.94
SMILES: C=CC/C=C/C=C/C=C\CN